Calculated enthalpies of isomers (isolated molecules, 298.15 K, from a machine-learned potential, ±0.4 kcal/mol)

**C7H4N2O**

isomer: enthalpy above the lowest of these (kcal/mol)
N#Cc1cncc(C=O)c1: 0.0
N#Cc1ccncc1C=O: 1.7
Cc1cc(C#N)c(C#N)o1: 9.9
C=C/C=C(\C#N)C(=O)C#N: 29.2
C#Cc1ccnc(C=O)n1: 38.0
C#Cc1cc(CC#N)no1: 64.1
CC#Cc1cc(C#N)on1: 64.6
C#CCc1cc(C#N)no1: 67.0

**C11H14N4O2S2**

O=C(N[C@@H]1CCSCN1)c1ccc(/C=N/O)c(S)n1: 0.0
O=C(N[C@@H]1CCSCN1)c1ccc(/C=N\O)c(S)n1: 2.3